Proton affinities of O=C1CC(S)C(=O)O1 (calculated, gas phase, 298.15 K, ±0.5 kcal/mol):

| ion formed | atom | proton affinity (kcal/mol) |
| --- | --- | --- |
| O=C1CC(S)C(=[OH+])O1 | O | 187.3 |
| O=C1OC(=[OH+])CC1S | O | 187.1 |
| O=C1CC([SH2+])C(=O)O1 | S | 173.0 |